Calculated bond strengths (isolated molecules, 298.15 K, ±0.5 kcal/mol)

C#CCCOC(C)=N:

bond,radicals formed,bond dissociation enthalpy (kcal/mol)
C-C,C#C[CH2] + [CH2]OC(C)=N,78.1
C-O,C#CC[CH2] + CC(=N)[O],80.7
C-H,C#C[CH]COC(C)=N + hydrogen atom ([H]),90.0
C-C,C#CCCO[C]=N + methyl radical ([CH3]),95.4
C-H,C#CCCOC([CH2])=N + hydrogen atom ([H]),96.6
C-O,C#CCC[O] + C[C]=N,97.7
N-H,C#CCCOC(C)=[N] + hydrogen atom ([H]),98.3
C-H,C#CC[CH]OC(C)=N + hydrogen atom ([H]),99.1
C-C,[C]#C + [CH2]COC(C)=N,125.4
C-H,[C]#CCCOC(C)=N + hydrogen atom ([H]),133.2

C#CCOC(=N)CSC:

bond,radicals formed,bond dissociation enthalpy (kcal/mol)
C-S,C#CCOC([CH2])=N + C[S],67.7
C-O,C#C[CH2] + CSCC(=N)[O],68.8
C-S,C#CCOC(=N)C[S] + methyl radical ([CH3]),74.6
C-H,C#C[CH]OC(=N)CSC + hydrogen atom ([H]),87.5
C-C,C#CCO[C]=N + [CH2]SC,87.8
C-H,C#CCOC(=N)[CH]SC + hydrogen atom ([H]),90.9
C-H,C#CCOC(=N)CS[CH2] + hydrogen atom ([H]),94.9
C-O,C#CC[O] + CSC[C]=N,99.8
N-H,C#CCOC(=[N])CSC + hydrogen atom ([H]),100.0
C-C,[C]#C + [CH2]OC(=N)CSC,121.4
C-H,[C]#CCOC(=N)CSC + hydrogen atom ([H]),133.7